## Isomers of C8H9N3S (calculated, isolated molecules, 298.15 K, ±2 kJ/mol)

isomer: ΔH relative to the lowest isomer listed (kJ/mol)
N#C[C@](N)(CS)c1ccncc1: 0
C=CNC(=S)Nc1ccncc1: 10